Isomers, calculated (gas phase, 298.15 K, from a machine-learned potential, ±0.3 kcal/mol)

C2H7NO3SSi:

isomer: relative enthalpy (kcal/mol)
- C[S@@](=O)N([SiH3])C(=O)O: 0.0
- CSCO[SiH2][N+](=O)[O-]: 46.0

C11H14O:

- C=C[C@@H](C#CC)O/C=C/C(=C)C: 0.0
- C=C[C@@H](C#CC)O/C=C\C(=C)C: 1.5